**Bond lengths and angles, calculated (isolated molecules, atoms numbered as in the SMILES, hydrogens last)**

**Cc1ccc(CO[C@@H]2CC[C@H](OCO)C[C@@H]2N(C)C)nn1**

| bond | length (Å) |
| --- | --- |
| C1-C2 | 1.497 |
| C2:C3 | 1.404 |
| C3:C4 | 1.369 |
| C4:C5 | 1.402 |
| C5-C6 | 1.505 |
| C6-O7 | 1.413 |
| O7-C8 | 1.427 |
| C8-C9 | 1.524 |
| C9-C10 | 1.524 |
| C10-C11 | 1.513 |
| C11-O12 | 1.430 |
| O12-C13 | 1.394 |
| C13-O14 | 1.405 |
| C11-C15 | 1.525 |
| C15-C16 | 1.527 |
| C16-N17 | 1.465 |
| N17-C18 | 1.455 |
| N17-C19 | 1.453 |
| C5:N20 | 1.325 |
| N20:N21 | 1.341 |
| N21:C2 | 1.329 |
| C16-C8 | 1.532 |

| angle | value (degrees) |
| --- | --- |
| C1-C2-C3 | 121.3 |
| C1-C2-N21 | 116.4 |
| C3-C2-N21 | 122.3 |
| C2-C3-C4 | 117.9 |
| C3-C4-C5 | 117.1 |
| C4-C5-C6 | 120.6 |
| C4-C5-N20 | 122.8 |
| C6-C5-N20 | 116.6 |
| C5-C6-O7 | 111.5 |
| C6-O7-C8 | 113.0 |
| O7-C8-C9 | 109.2 |
| O7-C8-C16 | 108.5 |
| C9-C8-C16 | 110.9 |
| C8-C9-C10 | 111.1 |

**C=CS(=O)(=O)CCc1ccc(C#N)cc1**

| bond | length (Å) |
| --- | --- |
| C1=C2 | 1.329 |
| C2-S3 | 1.760 |
| S3=O4 | 1.436 |
| S3=O5 | 1.434 |
| S3-C6 | 1.787 |
| C6-C7 | 1.527 |
| C7-C8 | 1.504 |
| C8:C9 | 1.396 |
| C9:C10 | 1.386 |
| C10:C11 | 1.397 |
| C11-C12 | 1.435 |
| C12#N13 | 1.158 |
| C11:C14 | 1.395 |
| C14:C15 | 1.389 |
| C15:C8 | 1.394 |

| angle | value (degrees) |
| --- | --- |
| C1-C2-S3 | 119.6 |
| C2-S3-O4 | 107.6 |
| C2-S3-O5 | 108.0 |
| C2-S3-C6 | 105.3 |
| O4-S3-O5 | 120.7 |
| O4-S3-C6 | 107.6 |
| O5-S3-C6 | 106.6 |
| S3-C6-C7 | 114.3 |
| C6-C7-C8 | 113.7 |
| C7-C8-C9 | 120.4 |
| C7-C8-C15 | 120.6 |
| C9-C8-C15 | 119.0 |
| C8-C9-C10 | 120.9 |
| C9-C10-C11 | 119.5 |

**C#C[C@@H]1[C@@H](C(F)F)CC[C@H]1SC[C@@](C)(C(C)=O)c1ccc(N)cn1**

| bond | length (Å) |
| --- | --- |
| C1#C2 | 1.206 |
| C2-C3 | 1.457 |
| C3-C4 | 1.542 |
| C4-C5 | 1.503 |
| C5-F6 | 1.363 |
| C5-F7 | 1.362 |
| C4-C8 | 1.546 |
| C8-C9 | 1.538 |
| C9-C10 | 1.527 |
| C10-S11 | 1.805 |
| S11-C12 | 1.813 |
| C12-C13 | 1.540 |
| C13-C14 | 1.531 |
| C13-C15 | 1.537 |
| C15-C16 | 1.509 |
| C15=O17 | 1.210 |
| C13-C18 | 1.512 |
| C18:C19 | 1.392 |
| C19:C20 | 1.388 |
| C20:C21 | 1.392 |
| C21-N22 | 1.393 |
| C21:C23 | 1.399 |
| C23:N24 | 1.328 |
| C10-C3 | 1.536 |
| N24:C18 | 1.341 |

| angle | value (degrees) |
| --- | --- |
| C1-C2-C3 | 177.8 |
| C2-C3-C4 | 113.0 |
| C2-C3-C10 | 115.6 |
| C4-C3-C10 | 101.9 |
| C3-C4-C5 | 112.2 |
| C3-C4-C8 | 105.4 |
| C5-C4-C8 | 114.1 |
| C4-C5-F6 | 110.6 |
| C4-C5-F7 | 110.0 |
| F6-C5-F7 | 106.6 |
| C4-C8-C9 | 105.6 |
| C8-C9-C10 | 104.5 |
| C9-C10-S11 | 111.1 |
| C9-C10-C3 | 102.0 |